# Enthalpies of homolysis of COCCC(=O)C(=O)CCCl (calculated, gas phase, 298.15 K, ±0.5 kcal/mol)

bond: radicals formed; enthalpy of homolysis (kcal/mol)
C-C: COCC[C]=O + O=[C]CCCl; 75.2
C-C: [CH2]OC + [CH2]C(=O)C(=O)CCCl; 80.5
C-C: [CH2]C(=O)C(=O)CCOC + [CH2]Cl; 82.0
C-C: COCCC(=O)[C]=O + [CH2]CCl; 84.0
C-Cl: [CH2]CC(=O)C(=O)CCOC + [Cl]; 84.5
C-O: [CH3] + [O]CCC(=O)C(=O)CCCl; 85.5
C-C: [CH2]COC + O=[C]C(=O)CCCl; 86.1
C-O: C[O] + [CH2]CC(=O)C(=O)CCCl; 86.8
C-H: COCCC(=O)C(=O)[CH]CCl + [H]; 92.7
C-H: COC[CH]C(=O)C(=O)CCCl + [H]; 92.8
C-H: CO[CH]CC(=O)C(=O)CCCl + [H]; 96.2
C-H: [CH2]OCCC(=O)C(=O)CCCl + [H]; 97.8
C-H: COCCC(=O)C(=O)C[CH]Cl + [H]; 98.3